A distorted molecule: computed forces (kJ/mol/nm, ±9) and positions (nm); atoms in the order of the SMILES, hydrogens last

CC(=O)NCN(C=O)Cc1ccc(C#N)cc1:

Energy above the relaxed shape: 226.7 kJ/mol

atom,Fx (kJ/mol/nm),Fy (kJ/mol/nm),Fz (kJ/mol/nm),x (nm),y (nm),z (nm)
C1,-43,825,-153,0.2167,-0.3344,-0.1929
C2,37,5460,-1199,0.1614,-0.2172,-0.1162
O3,-586,-7669,2924,0.1715,-0.0684,-0.1707
N4,641,1216,-1773,0.1033,-0.2463,0.0032
C5,-277,386,258,0.0404,-0.1439,0.0829
N6,159,-144,-13,-0.0973,-0.1182,0.0452
C7,-34,11,18,-0.1887,-0.2121,0.0794
O8,44,-44,-10,-0.1624,-0.3125,0.1431
C9,-1,87,-106,-0.1269,-0.0152,-0.0537
C10,26,21,21,-0.0880,0.1222,-0.0059
C11,-9,63,-26,0.0250,0.1849,-0.0579
C12,-28,5,16,0.0620,0.3111,-0.0131
C13,-20,-10,26,-0.0145,0.3751,0.0842
C14,-9,-23,1,0.0229,0.5057,0.1305
N15,4,19,5,0.0529,0.6110,0.1681
C16,15,20,-4,-0.1278,0.3125,0.1374
C17,28,-1,-15,-0.1635,0.1865,0.0923
H18,3,12,-33,0.3219,-0.3156,-0.2133
H19,24,14,-26,0.1651,-0.3407,-0.2884
H20,-72,58,128,0.2064,-0.4287,-0.1399
H21,43,-175,-46,0.0853,-0.3420,0.0281
H22,38,-38,-86,0.0970,-0.0520,0.0715
H23,13,-53,11,0.0412,-0.1763,0.1864
H24,22,3,13,-0.2904,-0.1886,0.0448
H25,-22,-7,32,-0.2341,-0.0192,-0.0728
H26,43,-3,19,-0.0746,-0.0374,-0.1467
H27,-3,-36,6,0.0848,0.1335,-0.1318
H28,-4,-2,-10,0.1499,0.3600,-0.0527
H29,-7,7,11,-0.1863,0.3630,0.2127
H30,-24,-2,8,-0.2507,0.1375,0.1337